Computed conformers of N#Cc1ccc(/N=C\C=C\c2ccncc2)cc1 (isolated molecules, atoms numbered as in the SMILES, hydrogens last, ±0.1 kcal/mol)

| conformer | shape | relative energy (kcal/mol) |
| --- | --- | --- |
| 1 | C5-C6-N7-C8 -75°; N7-C8-C9-C10 180°; C9-C10-C11-C12 2° | 0.00 |
| 2 | C5-C6-N7-C8 117°; N7-C8-C9-C10 177°; C9-C10-C11-C12 -4° | 0.01 |
| 3 | C5-C6-N7-C8 -91°; N7-C8-C9-C10 179°; C9-C10-C11-C12 174° | 0.07 |
| 4 | C5-C6-N7-C8 74°; N7-C8-C9-C10 23°; C9-C10-C11-C12 175° | 3.81 |